**Computed electron affinities of radicals (isolated molecules, 298.15 K, ±0.5 kcal/mol)**

radical,anion,electron affinity (kcal/mol)
O=C(O)C1CC[N]CC1,O=C(O)C1CC[N-]CC1,25.5
[NH]C1CCCC(O)C1,[NH-]C1CCCC(O)C1,36.5
O=C(O)[C]1CCNCC1,O=C(O)[C-]1CCNCC1,37.4
CCCC(=O)O[CH]C=O,CCCC(=O)O[CH-]C=O,46.0
CC[CH]C(=O)OCC=O,CC[CH-]C(=O)OCC=O,46.7
NC1CCCC([O])C1,NC1CCCC([O-])C1,50.4
[CH2]S(=O)(=O)c1cnc(COC(C)C(C)C)c(F)c1,[CH2-]S(=O)(=O)c1cnc(COC(C)C(C)C)c(F)c1,63.3
C#CCC(O)(C#N)[CH]C=O,C#CCC(O)(C#N)[CH-]C=O,71.5
[O]C(=O)C1CCNCC1,O=C([O-])C1CCNCC1,79.3
C#CCC([O])(C#N)CC=O,C#CCC([O-])(C#N)CC=O,82.0
[C]#CCC(O)(C#N)CC=O,[C-]#CCC(O)(C#N)CC=O,90.2
[O]C(=O)C(COC(F)(F)F)c1ccccc1,O=C([O-])C(COC(F)(F)F)c1ccccc1,92.7